One bond to hydrogen stretched or pressed, computed positions (Å) and forces (eV/Å, ±0.009). Atoms in the order of the SMILES, hydrogens last

molecule                     bond    relaxed length (Å)  length (Å)  force on H, away from its neighbour (eV/Å)  energy above the relaxed shape (eV)
C[Si](C)(C)[C@@H](CC=O)CCCO  C3–H16  1.091               1.418       -4.452                                      0.987
CP(C)/C=C\C=C\Cc1ccccc1      C1–H17  1.088               0.957       6.503                                       0.376
c1ccc(C[C@@H]2CSCS2)cc1      C5–H16  1.091               0.959       6.378                                       0.368

# C[Si](C)(C)[C@@H](CC=O)CCCO

{"atoms": ["C", "Si", "C", "C", "C", "C", "C", "O", "C", "C", "C", "O", "H", "H", "H", "H", "H", "H", "H", "H", "H", "H", "H", "H", "H", "H", "H", "H", "H", "H", "H", "H"],
 "positions": [[-2.59, -1.162, 0.833], [-0.729, -1.36, 0.829], [-0.285, -3.048, 0.154], [-0.07, -1.207, 2.57], [0.056, -0.039, -0.265], [-0.464, -0.137, -1.702], [0.501, 0.177, -2.809], [1.669, 0.462, -2.677], [-0.149, 1.366, 0.33], [0.601, 2.516, -0.345], [2.07, 2.622, 0.042], [2.826, 1.45, -0.199], [-2.886, -0.189, 1.23], [-3.006, -1.254, -0.171], [-3.058, -1.927, 1.454], [-0.808, -3.267, -1.146], [-0.682, -3.833, 0.799], [0.798, -3.176, 0.104], [1.021, -1.219, 2.576], [-0.418, -2.036, 3.188], [-0.396, -0.282, 3.047], [1.126, -0.259, -0.271], [-1.34, 0.504, -1.854], [-0.826, -1.145, -1.95], [0.074, 0.107, -3.825], [-1.221, 1.588, 0.309], [0.139, 1.353, 1.385], [0.132, 3.461, -0.058], [0.511, 2.453, -1.431], [2.146, 2.807, 1.115], [2.515, 3.48, -0.471], [2.62, 1.142, -1.089]],
 "forces": [[0.007, 0.007, 0.032], [-0.173, 0.096, -0.247], [-1.352, -0.517, -3.3], [0.063, -0.079, 0.002], [0.003, 0.003, -0.008], [-0.035, -0.014, -0.025], [0.006, 0.006, 0.016], [0.011, 0.002, -0.003], [0.001, -0.014, 0.003], [0.013, -0.002, 0.026], [-0.019, -0.018, 0.012], [-0.002, -0.003, -0.014], [0.004, -0.007, 0.003], [0.011, -0.005, -0.009], [-0.005, -0.001, -0.001], [1.653, 0.634, 4.085], [-0.124, -0.091, -0.274], [-0.073, -0.067, -0.287], [-0.017, 0.003, 0.009], [0.004, 0.002, 0.006], [-0.015, 0.001, -0.025], [0.009, 0.0, 0.0], [0.008, 0.012, 0.0], [0.017, 0.028, 0.017], [-0.006, -0.006, 0.002], [0.003, 0.003, 0.002], [0.002, 0.007, 0.004], [-0.001, 0.003, -0.002], [-0.007, -0.004, -0.017], [-0.001, 0.009, -0.003], [0.006, 0.008, -0.004], [0.005, 0.002, 0.005]]}

# CP(C)/C=C\C=C\Cc1ccccc1

{"atoms": ["C", "P", "C", "C", "C", "C", "C", "C", "C", "C", "C", "C", "C", "C", "H", "H", "H", "H", "H", "H", "H", "H", "H", "H", "H", "H", "H", "H", "H", "H", "H"],
 "positions": [[1.333, 3.411, 3.71], [0.874, 1.739, 3.098], [-0.142, 1.196, 4.532], [-0.476, 2.23, 1.985], [-0.612, 1.823, 0.71], [0.279, 0.92, 0.003], [0.08, 0.564, -1.274], [0.962, -0.376, -2.036], [0.213, -1.591, -2.535], [-0.513, -2.386, -1.646], [-1.191, -3.513, -2.094], [-1.156, -3.86, -3.442], [-0.44, -3.074, -4.335], [0.239, -1.946, -3.881], [0.459, 3.975, 4.037], [2.024, 3.313, 4.547], [1.774, 3.897, 3.013], [0.508, 1.033, 5.391], [-0.899, 1.937, 4.796], [-0.635, 0.254, 4.293], [-1.226, 2.908, 2.387], [-1.462, 2.186, 0.138], [1.132, 0.528, 0.546], [-0.783, 0.957, -1.804], [1.396, 0.14, -2.895], [1.791, -0.687, -1.397], [-0.547, -2.115, -0.599], [-1.747, -4.12, -1.394], [-1.686, -4.735, -3.791], [-0.408, -3.335, -5.384], [0.798, -1.337, -4.58]],
 "forces": [[-2.838, -3.121, 4.559], [-0.051, -0.011, 0.061], [-0.03, -0.031, -0.012], [0.002, 0.029, 0.055], [-0.029, 0.003, -0.025], [-0.009, -0.014, -0.031], [0.004, -0.003, 0.008], [-0.016, 0.01, -0.002], [0.01, -0.007, 0.011], [0.004, 0.001, -0.004], [0.014, 0.011, -0.019], [-0.013, -0.01, 0.02], [0.023, 0.029, -0.041], [-0.008, -0.021, -0.001], [-0.048, -0.057, 0.082], [-0.074, -0.06, 0.055], [3.0, 3.274, -4.751], [-0.001, 0.002, -0.003], [0.02, -0.016, -0.01], [0.011, 0.02, 0.015], [0.017, -0.018, -0.013], [0.011, -0.001, 0.004], [0.011, -0.001, 0.003], [0.006, -0.004, 0.001], [0.003, 0.003, -0.001], [0.001, -0.002, 0.003], [-0.001, 0.004, 0.002], [-0.008, -0.006, 0.01], [-0.002, -0.007, -0.003], [-0.006, 0.004, 0.032], [-0.004, 0.0, -0.003]]}

# c1ccc(C[C@@H]2CSCS2)cc1

{"atoms": ["C", "C", "C", "C", "C", "C", "C", "S", "C", "S", "C", "C", "H", "H", "H", "H", "H", "H", "H", "H", "H", "H", "H", "H"],
 "positions": [[-0.156, -3.192, 1.433], [-0.544, -2.018, 2.069], [-0.749, -0.858, 1.328], [-0.57, -0.855, -0.055], [-0.741, 0.41, -0.85], [0.602, 1.071, -1.181], [1.413, 1.473, 0.042], [0.638, 2.93, 0.796], [-0.119, 3.59, -0.728], [0.394, 2.593, -2.143], [-0.183, -2.04, -0.683], [0.022, -3.2, 0.053], [0.001, -4.094, 2.007], [-0.689, -2.003, 3.14], [-1.048, 0.057, 1.823], [-1.279, 1.032, -0.356], [-1.255, 0.204, -1.788], [1.199, 0.403, -1.805], [2.435, 1.706, -0.244], [1.415, 0.685, 0.794], [0.222, 4.607, -0.902], [-1.2, 3.581, -0.613], [-0.05, -2.054, -1.758], [0.316, -4.112, -0.449]],
 "forces": [[0.0, -0.001, 0.015], [-0.013, -0.001, 0.0], [-0.002, 0.002, 0.003], [0.066, -0.057, -0.096], [3.384, -3.932, -3.117], [0.074, -0.066, -0.063], [-0.003, -0.007, -0.004], [-0.018, -0.003, -0.011], [-0.018, -0.019, 0.0], [0.003, 0.001, 0.002], [-0.002, -0.019, 0.034], [-0.001, -0.023, -0.01], [-0.002, 0.015, -0.012], [0.003, -0.002, -0.01], [0.002, 0.008, 0.012], [-3.572, 4.129, 3.297], [0.059, -0.069, -0.046], [0.018, 0.014, -0.006], [0.003, 0.003, -0.002], [0.007, -0.005, 0.006], [0.002, 0.014, 0.005], [0.01, 0.004, 0.0], [0.0, 0.005, -0.001], [0.001, 0.006, 0.007]]}